**Calculated enthalpies of isomers (gas phase, 298.15 K, ±0.2 kcal/mol)**

C9H13NS

{"isomer": "N[C@H]1CC[C@@H](c2cccs2)C1", "enthalpy_above_the_lowest_of_these_kcal_per_mol": 0.1}
{"isomer": "N[C@H]1CC[C@H](c2cccs2)C1", "enthalpy_above_the_lowest_of_these_kcal_per_mol": 0.0}

C10H14O

{"isomer": "C#CCCO/C=C\\C1CCC1", "enthalpy_above_the_lowest_of_these_kcal_per_mol": 1.6}
{"isomer": "C#CCCO/C=C/C1CCC1", "enthalpy_above_the_lowest_of_these_kcal_per_mol": 0.0}

C20H25NOS

{"isomer": "C[C@H](c1ccsc1)c1cccc2c1CC[C@@H]1CCNCOC[C@@H]21", "enthalpy_above_the_lowest_of_these_kcal_per_mol": 1.3}
{"isomer": "C[C@H](c1ccsc1)c1cccc2c1CC[C@H]1CCNCOC[C@H]21", "enthalpy_above_the_lowest_of_these_kcal_per_mol": 0.0}
{"isomer": "C[C@H](c1ccsc1)c1cccc2c1CC[C@@H]1CCNCOC[C@H]21", "enthalpy_above_the_lowest_of_these_kcal_per_mol": 1.4}
{"isomer": "C[C@H](c1ccsc1)c1cccc2c1CC[C@H]1CCNCOC[C@@H]21", "enthalpy_above_the_lowest_of_these_kcal_per_mol": 1.7}